Conformers of Cc1nncnc1C[C@H]1SC[C@](C)(N(C)C)S1 (calculated, gas phase, atoms numbered as in the SMILES, hydrogens last, ±0.004 eV):

conformer: shape | relative energy (eV)
1: N6-C7-C8-C9 -67°; C7-C8-C9-S10 178°; C11-C12-N14-C15 -67° | 0.000
2: N6-C7-C8-C9 -64°; C7-C8-C9-S10 176°; C11-C12-N14-C15 -55° | 0.006
3: N6-C7-C8-C9 68°; C7-C8-C9-S10 65°; C11-C12-N14-C15 -68° | 0.013
4: N6-C7-C8-C9 65°; C7-C8-C9-S10 61°; C11-C12-N14-C15 173° | 0.032
5: N6-C7-C8-C9 -68°; C7-C8-C9-S10 175°; C11-C12-N14-C15 176° | 0.067